A distorted molecule: calculated positions (Å) and forces (eV/Å, ±0.009); atoms in the order of the SMILES, hydrogens last

C=C/C=C(/CC(C)=O)C(=O)c1ccncc1

Energy above the relaxed shape: 0.534 eV

{"atoms": ["C", "C", "C", "C", "C", "C", "C", "O", "C", "O", "C", "C", "C", "N", "C", "C", "H", "H", "H", "H", "H", "H", "H", "H", "H", "H", "H", "H", "H"],
 "positions": [[-2.086, 1.094, -2.998], [-1.268, 1.066, -1.968], [-1.649, 0.549, -0.618], [-0.944, 0.463, 0.454], [-1.541, 0.052, 1.799], [-0.932, -1.234, 2.362], [-1.371, -1.66, 3.703], [-0.118, -1.854, 1.695], [0.511, 0.808, 0.604], [0.891, 1.499, 1.554], [1.501, 0.369, -0.477], [2.616, 1.179, -0.668], [3.539, 0.697, -1.61], [3.426, -0.422, -2.277], [2.326, -1.174, -2.066], [1.35, -0.803, -1.162], [-1.745, 1.457, -3.942], [-3.121, 0.777, -2.901], [-0.232, 1.384, -2.059], [-2.719, 0.285, -0.552], [-2.631, -0.112, 1.696], [-1.463, 0.842, 2.502], [-0.878, -0.942, 4.447], [-2.432, -1.49, 3.873], [-1.052, -2.595, 3.961], [2.79, 2.091, -0.117], [4.415, 1.308, -1.805], [2.253, -2.062, -2.604], [0.468, -1.419, -0.974]],
 "forces": [[-0.942, -0.066, -0.297], [1.21, -0.573, 2.053], [-2.635, 0.621, -3.813], [2.093, -0.612, 3.994], [-0.755, -0.91, -1.101], [0.489, 0.252, -1.452], [-0.092, 3.445, 1.301], [-0.381, 0.204, 0.501], [0.598, 0.923, -0.199], [-0.484, -1.045, -1.082], [-0.392, 1.625, 1.973], [0.195, -0.968, -0.658], [0.212, 1.674, 0.856], [-0.443, -1.258, -0.719], [0.607, 1.621, 0.841], [-0.718, -1.002, -0.408], [0.01, 0.147, -0.457], [0.16, 0.009, -0.099], [-0.226, 0.059, -0.203], [0.49, 0.087, 0.026], [0.405, -0.056, -0.072], [0.353, 0.795, 0.764], [-0.505, -0.785, -0.933], [-0.095, -0.246, -0.165], [0.606, -2.467, 0.41], [-0.142, -0.058, -0.005], [0.066, -0.193, -0.094], [-0.05, -1.337, -0.841], [0.366, 0.113, -0.122]]}